## Bond strengths, computed (gas phase, 298.15 K, ±0.6 kcal/mol)

### CC(C)(Cc1ccccc1)[N+](=O)[O-]

bond,radicals formed,bond dissociation enthalpy (kcal/mol)
C-H,CC(C)(Cc1cc[c]cc1)[N+](=O)[O-] + [H],113.0
C-H,CC(C)(Cc1c[c]ccc1)[N+](=O)[O-] + [H],112.7
C-H,CC(C)(Cc1[c]cccc1)[N+](=O)[O-] + [H],112.4
C-C,[CH2]C(C)(C)[N+](=O)[O-] + [c]1ccccc1,104.5
C-H,[CH2]C(C)(Cc1ccccc1)[N+](=O)[O-] + [H],103.0
C-H,CC(C)([CH]c1ccccc1)[N+](=O)[O-] + [H],91.3
C-C,[CH3] + C[C](Cc1ccccc1)[N+](=O)[O-],84.9
C-C,C[C](C)[N+](=O)[O-] + [CH2]c1ccccc1,72.2
C-N,C[C](C)Cc1ccccc1 + O=[N+][O-],62.3

### Sc1cocc1C1CC1

bond,radicals formed,bond dissociation enthalpy (kcal/mol)
C-C,Sc1[c]coc1 + [CH]1CC1,120.9
C-H,Sc1[c]occ1C1CC1 + [H],120.4
C-H,Sc1co[c]c1C1CC1 + [H],119.5
C-H,Sc1cocc1C1[CH]C1 + [H],108.9
C-H,Sc1cocc1[C]1CC1 + [H],99.1
C-S,[SH] + [c]1cocc1C1CC1,94.3
S-H,[S]c1cocc1C1CC1 + [H],77.7

### O=C(O)c1cc(Cc2cnc[nH]2)c(Cl)cc1OC1CCCC1

bond,radicals formed,bond dissociation enthalpy (kcal/mol)
C-H,O=C(O)c1cc(Cc2[c]nc[nH]2)c(Cl)cc1OC1CCCC1 + [H],117.6
C-H,O=C(O)c1cc(Cc2cn[c][nH]2)c(Cl)cc1OC1CCCC1 + [H],116.5
C-H,O=C(O)c1[c]c(Cc2cnc[nH]2)c(Cl)cc1OC1CCCC1 + [H],115.2
C-H,O=C(O)c1cc(Cc2cnc[nH]2)c(Cl)[c]c1OC1CCCC1 + [H],114.0
O-H,[O]C(=O)c1cc(Cc2cnc[nH]2)c(Cl)cc1OC1CCCC1 + [H],108.7
C-O,O=[C]c1cc(Cc2cnc[nH]2)c(Cl)cc1OC1CCCC1 + [OH],108.7
C-C,O=[C]O + Clc1cc(OC2CCCC2)[c]cc1Cc1cnc[nH]1,106.7
C-O,O=C(O)c1[c]cc(Cl)c(Cc2cnc[nH]2)c1 + [O]C1CCCC1,101.5
C-C,[CH2]c1cc(C(=O)O)c(OC2CCCC2)cc1Cl + [c]1cnc[nH]1,99.8
C-Cl,O=C(O)c1cc(Cc2cnc[nH]2)[c]cc1OC1CCCC1 + [Cl],97.7
C-H,O=C(O)c1cc(Cc2cnc[nH]2)c(Cl)cc1OC1[CH]CCC1 + [H],97.4
C-H,O=C(O)c1cc(Cc2cnc[nH]2)c(Cl)cc1O[C]1CCCC1 + [H],97.3
C-H,O=C(O)c1cc(Cc2cnc[nH]2)c(Cl)cc1OC1C[CH]CC1 + [H],96.9
N-H,O=C(O)c1cc(CC2=CN=C[N]2)c(Cl)cc1OC1CCCC1 + [H],93.7
C-C,O=C(O)c1c[c]c(Cl)cc1OC1CCCC1 + [CH2]c1cnc[nH]1,92.8
C-H,O=C(O)c1cc([CH]c2cnc[nH]2)c(Cl)cc1OC1CCCC1 + [H],81.7
C-O,[O]c1cc(Cl)c(Cc2cnc[nH]2)cc1C(=O)O + [CH]1CCCC1,64.9